Electron affinities of radicals (computed, gas phase, 298.15 K, machine-learned potential, ±2 kJ/mol)

radical	anion	electron affinity (kJ/mol)
[CH2]C(=O)OC1CC(c2ccccc2)CO1	[CH2-]C(=O)OC1CC(c2ccccc2)CO1	191
[CH2]C(=O)OC1CCOC1	[CH2-]C(=O)OC1CCOC1	187
[CH2]C(=O)OC1COC(Br)C1	[CH2-]C(=O)OC1COC(Br)C1	211